Computed conformers of COCCOCCC(=O)O (isolated molecules, atoms numbered as in the SMILES, hydrogens last, from a machine-learned potential, ±0.4 kJ/mol):

conformer: shape | relative energy (kJ/mol)
1: C1-O2-C3-C4 -167°; O2-C3-C4-O5 83°; C3-C4-O5-C6 -77°; C4-O5-C6-C7 160°; O5-C6-C7-C8 -69° | 0.0
2: C1-O2-C3-C4 179°; O2-C3-C4-O5 -72°; C3-C4-O5-C6 80°; C4-O5-C6-C7 157°; O5-C6-C7-C8 -69° | 1.0
3: C1-O2-C3-C4 169°; O2-C3-C4-O5 -68°; C3-C4-O5-C6 93°; C4-O5-C6-C7 -166°; O5-C6-C7-C8 67°; hydrogen bond O10-H···O5 1.80 Å | 1.5
4: C1-O2-C3-C4 179°; O2-C3-C4-O5 177°; C3-C4-O5-C6 -86°; C4-O5-C6-C7 163°; O5-C6-C7-C8 -69° | 3.2
5: C1-O2-C3-C4 -179°; O2-C3-C4-O5 -179°; C3-C4-O5-C6 -179°; C4-O5-C6-C7 176°; O5-C6-C7-C8 -66°; hydrogen bond O10-H···O5 1.81 Å | 4.8